## Electron affinities of radicals, calculated (isolated molecules, 298.15 K, from a machine-learned potential, ±0.5 kcal/mol)

| radical | anion | electron affinity (kcal/mol) |
| --- | --- | --- |
| CN(C)[C](N)C(=O)OCC(N)=O | CN(C)[C-](N)C(=O)OCC(N)=O | 35.1 |
| CN(C)C(N)C(=O)O[CH]C(N)=O | CN(C)C(N)C(=O)O[CH-]C(N)=O | 40.2 |
| CN(C)C([NH])C(=O)OCC(N)=O | CN(C)C([NH-])C(=O)OCC(N)=O | 55.2 |
| CN(C)C(N)C(=O)OCC([NH])=O | CN(C)C(N)C(=O)OCC([NH-])=O | 79.1 |
| [C]#Cc1cccc(C(=O)OC)c1CN | [C-]#Cc1cccc(C(=O)OC)c1CN | 80.7 |